Calculated vibrations of OCC[C@]1(Sc2ccnnn2)CC[C@H](/C=N\OB(O)O)CC1, C12H19BN4O4S (isolated molecules, harmonic)

Vibrational wavenumbers, cm⁻¹: 24, 40, 49, 60, 67, 83, 94, 123, 128, 140, 157, 173, 198, 201, 241, 246, 261, 274, 295, 335, 350, 376, 404, 413, 444, 448, 480, 481, 496, 502, 524, 534, 540, 581, 640, 680, 683, 686, 744, 761, 770, 789, 801, 811, 850, 873, 893, 905, 950, 960, 968, 986, 987, 992, 1006, 1019, 1032, 1048, 1060, 1065, 1075, 1087, 1090, 1102, 1119, 1153, 1166, 1174, 1186, 1197, 1222, 1254, 1278, 1298, 1304, 1324, 1335, 1344, 1355, 1362, 1367, 1388, 1392, 1409, 1411, 1422, 1433, 1449, 1484, 1487, 1495, 1512, 1513, 1520, 1526, 1542, 1596, 1684, 3020, 3036, 3044, 3047, 3052, 3057, 3063, 3091, 3105, 3110, 3113, 3130, 3138, 3166, 3197, 3212, 3766, 3801, 3882
Zero-point energy: 866.1 kJ/mol
Entropy at 298.15 K (vibrations below 60 cm^-1 counted as 60): 632.9 J/(mol K)
Rotational constants (GHz): 0.572, 0.134, 0.115